**Heats of reaction (calculated, isolated molecules, 298.15 K, from a machine-learned potential, ±0.03 eV)**

reaction: reaction enthalpy (eV)
CSc1c[nH]c2cc(C=O)ccc12 + OO (hydrogen peroxide) → CS(=O)c1c[nH]c2cc(C=O)ccc12 + O (water): -2.154
CSc1c[nH]c2cc(CO)ccc12 + ClCl (chlorine) → OCc1ccc2c(SCCl)c[nH]c2c1 + Cl (hydrogen chloride): -1.224
CSc1c[nH]c2cc(Cc3ccccc3)ccc12 + ClCl (chlorine) → CSc1c[nH]c2cc(C(Cl)c3ccccc3)ccc12 + Cl (hydrogen chloride): -1.240
CSc1c[nH]c2cc(Cl)ccc12 + ClCl (chlorine) → CSc1c[nH]c2cc(Cl)cc(Cl)c12 + Cl (hydrogen chloride): -1.194